Computed reaction enthalpies from bond strengths (isolated molecules, 298.15 K, bond dissociation enthalpies in kJ/mol, ±2 kJ/mol)

NC(=O)CC(O)C[N+](=O)[O-] + CCl (chloromethane) -> CNC(=O)CC(O)C[N+](=O)[O-] + Cl (hydrogen chloride)
Broken: N-H in NC(=O)CC(O)C[N+](=O)[O-] 481.0, C-Cl in CCl (chloromethane) 349.7
Formed: N-C in CNC(=O)CC(O)C[N+](=O)[O-] 411.2, H-Cl in Cl (hydrogen chloride) 431.1
ΔH = 830.7 - 842.3 = -11.6 kJ/mol